## Enthalpies of isomers (computed, gas phase, 298.15 K, machine-learned potential, ±0.4 kcal/mol)

### C16H23NO2S

isomer: ΔH relative to the lowest isomer listed (kcal/mol)
C=Cc1ccc(C[C@@H](C)[C@H]2C[C@@H](CO)C[C@H]2C(N)=O)s1: 0.2
C=Cc1ccc(C[C@@H](C)[C@@H]2C[C@H](CO)C[C@H]2C(N)=O)s1: 0.6
C=Cc1ccc(C[C@@H](C)[C@@H]2C[C@@H](CO)C[C@H]2C(N)=O)s1: 0.0
C=Cc1ccc(C[C@@H](C)[C@H]2C[C@@H](CO)C[C@@H]2C(N)=O)s1: 0.6

### C8H15OP

C=C[C@@H](C)O/C=C/P(C)C: 27.4
C#CCCCCP(C)(C)=O: 0.0
C=C[C@@H](O/C=C\C)P(C)C: 31.5
C=CCCO/C=C/P(C)C: 29.7
CP(C)CC(=O)CC1CC1: 14.6

### C8H14F3N

C[C@@H]1CCC[C@H](C(F)(F)F)NC1: 3.9
CC(C)[C@@H]1C[C@@H](C(F)(F)F)CN1: 0.0

### C7H12O2

C=CC[C@@H](O)CC(C)=O: 0.0
O[C@@H](C[C@@H]1CO1)C1CC1: 36.8
C=CC[C@@H](O)C[C@@H]1CO1: 30.4
CC#CC[C@@H](O)CCO: 25.8

### C13H23NO6

O=C(O)N(O)[C@@]1(OC2CCCC2)COC[C@H](CCO)C1: 1.6
O=C(O)N(O)[C@@]1(OC2CCCC2)COC[C@@H](CCO)C1: 0.0

### C14H24N2OS

O=C(N[C@@H]1CSC[C@@H]2CCCC[C@H]21)[C@H]1CCNC1: 4.3
O=C(N[C@@H]1CSC[C@@H]2CCCC[C@@H]21)[C@H]1CCNC1: 2.8
O=C(N[C@@H]1CSC[C@@H]2CCCC[C@@H]21)[C@@H]1CCNC1: 7.2
O=C(N[C@@H]1CSC[C@@H]2CCCC[C@H]21)[C@@H]1CCNC1: 0.0